**Deprotonation enthalpies, calculated (isolated molecules, 298.15 K, ±2 kJ/mol)**

C#Cc1ccc2ccc(Br)nc2c1:

ion formed: atom, deprotonation enthalpy (kJ/mol)
[C-]#Cc1ccc2ccc(Br)nc2c1: C, 1519.4

OOCC=C[SiH3]:

[O-]OCC=C[SiH3]: O, 1508.1